## Acidities of NC(=O)CSSCC=O, computed (isolated molecules, 298.15 K, machine-learned potential, ±0.5 kcal/mol)

ion formed	atom	deprotonation enthalpy (kcal/mol)
NC(=O)CSS[CH-]C=O	C	330.8
NC(=O)[CH-]SSCC=O	C	345.2
[NH-]C(=O)CSSCC=O	N	349.5